**Enthalpies of isomers, computed (isolated molecules, 298.15 K)**

C5H7NO2 (±0.8 kJ/mol)

isomer: enthalpy above the lowest of these (kJ/mol)
- C=C(N)/C=C\C(=O)O: 11.0
- C=C(N)/C=C/C(=O)O: 0.0

C10H20 (±1.9 kJ/mol)

- CC(C)[C@H]1CC[C@@H]1C(C)C: 84.7
- CC(C)[C@H]1C[C@@H]1C(C)(C)C: 84.3
- CC(C)(C)C1CCCCC1: 0.0

C7H7NO3 (±2 kJ/mol)

- O=[N+]([O-])OCc1ccccc1: 410.9
- CC#CCC(=O)O/N=C/C=O: 383.1
- C#C/C=N/OC(=O)CC(C)=O: 366.0
- O=C[C@H](Cc1ccco1)N=O: 362.3
- O=[N+]([O-])COc1ccccc1: 336.9
- O=NOCOc1ccccc1: 321.2
- C=NOC(=O)Cc1ccco1: 264.4
- O=C(Cc1ccncc1)OO: 257.7
- CC#CCOC(=O)OCC#N: 233.4
- CC(=O)O/N=C\c1ccco1: 228.3
- COC(=O)n1ccc(=O)cc1: 40.9
- O=C(O)OCc1ccncc1: 0.0

C10H18N2O3 (±3 kJ/mol)

- COC(=O)/C(CN1CCC[C@H](C)C1)=N/O: 304.7
- COC(=O)[C@H](CCN)C(=O)NCC1CC1: 172.3
- CC(=O)C[C@H](C(N)=O)C(=O)NCC(C)C: 0.0